Bonds broken and formed, computed (gas phase, 298.15 K, bond dissociation enthalpies in kJ/mol, ±1.9 kJ/mol)

CNC(=O)COC(C)=O + OO -> CNO + CC(=O)OCC(=O)O: ΔH -101.4 kJ/mol
  broken: N-C in CNC(=O)COC(C)=O 409.9, O-O in OO 209.5
  formed: N-O in CNO 263.8, C-O in CC(=O)OCC(=O)O 457.0

CNC(=O)CON=O + [H][H] -> O=NO + CNC(C)=O: ΔH -72.3 kJ/mol
  broken: O-C in CNC(=O)CON=O 234.6, H-H in [H][H] 435.4
  formed: O-H in O=NO 330.3, C-H in CNC(C)=O 412.0

CNC(=O)COOC + [H][H] -> C + COOCC(N)=O: ΔH -74.5 kJ/mol
  broken: C-N in CNC(=O)COOC 411.4, H-H in [H][H] 435.4
  formed: C-H in C 438.0, N-H in COOCC(N)=O 483.3